# Enthalpies of isomers of C4H10N4 (calculated, isolated molecules, 298.15 K, machine-learned potential, ±0.4 kcal/mol)

{"isomer": "N#CC(N)(N)CCN", "delta_h_relative_to_the_lowest_isomer_listed_kcal_per_mol": 0.0}
{"isomer": "C[C@H](CCN)N=[N+]=[N-]", "delta_h_relative_to_the_lowest_isomer_listed_kcal_per_mol": 33.2}
{"isomer": "CN(C)[C@H]1CN=NN1", "delta_h_relative_to_the_lowest_isomer_listed_kcal_per_mol": 38.1}
{"isomer": "C[C@H](N=[N+]=[N-])N(C)C", "delta_h_relative_to_the_lowest_isomer_listed_kcal_per_mol": 41.8}
{"isomer": "CN(C)CCN=[N+]=[N-]", "delta_h_relative_to_the_lowest_isomer_listed_kcal_per_mol": 47.2}
{"isomer": "CN(C)N1CCN=N1", "delta_h_relative_to_the_lowest_isomer_listed_kcal_per_mol": 58.3}